Electron affinities of radicals (calculated, isolated molecules, 298.15 K, ±0.03 eV)

radical,anion,electron affinity (eV)
CC(=O)[C](N)C(=O)O,CC(=O)[C-](N)C(=O)O,2.286
[CH2]C(=O)C(Nc1ccncc1)C(=O)O,[CH2-]C(=O)C(Nc1ccncc1)C(=O)O,2.923
CC(=O)[C](Nc1ccncc1)C(=O)O,CC(=O)[C-](Nc1ccncc1)C(=O)O,3.040
CC(=O)C([N]c1ccncc1)C(=O)O,CC(=O)C([N-]c1ccncc1)C(=O)O,3.442